**Conformers (computed, gas phase, atoms numbered as in the SMILES, hydrogens last, machine-learned potential, ±0.4 kJ/mol)**

CCOc1nocc1S[C@@H]1[C@H](C)CO[C@@H]1NN:

conformer	shape	energy above the lowest (kJ/mol)
1	C1-C2-O3-C4 179°; C2-O3-C4-N5 -1°; C7-C8-S9-C10 -110°; C8-S9-C10-C11 -164°; O14-C15-N16-N17 -46°	0.0
2	C1-C2-O3-C4 -79°; C2-O3-C4-N5 -2°; C7-C8-S9-C10 -105°; C8-S9-C10-C11 -74°; O14-C15-N16-N17 56°	3.9
3	C1-C2-O3-C4 178°; C2-O3-C4-N5 2°; C7-C8-S9-C10 119°; C8-S9-C10-C11 -83°; O14-C15-N16-N17 139°	9.4
4	C1-C2-O3-C4 -80°; C2-O3-C4-N5 -1°; C7-C8-S9-C10 74°; C8-S9-C10-C11 59°; O14-C15-N16-N17 169°	12.4

CN(C)[C@@H]1[C@@H](N)C[C@@H](C#N)[C@@]1(Br)C=O:

conformer	shape	energy above the lowest (kJ/mol)
1	C1-N2-C4-C5 -60°; C4-C5-N6-H23 64°; C8-C11-C13-O14 98°	0.0
2	C1-N2-C4-C5 -165°; C4-C5-N6-H23 59°; C8-C11-C13-O14 108°	1.8
3	C1-N2-C4-C5 32°; C4-C5-N6-H23 -68°; C8-C11-C13-O14 112°	3.8
4	C1-N2-C4-C5 -60°; C4-C5-N6-H23 -57°; C8-C11-C13-O14 109°	5.0

CN(C)[C@@H]1[C@H](N)C[C@@H](C#N)[C@@]1(Br)C=O:

conformer	shape	energy above the lowest (kJ/mol)
1	C1-N2-C4-C5 -55°; C4-C5-N6-H23 159°; C8-C11-C13-O14 110°	0.0
2	C1-N2-C4-C5 168°; C4-C5-N6-H23 66°; C8-C11-C13-O14 94°	12.3
3	C1-N2-C4-C5 -151°; C4-C5-N6-H23 96°; C8-C11-C13-O14 121°; hydrogen bond N6-H···N2 2.24 Å	14.7

CN(C)[C@@H]1[C@H](N)C[C@@H](C#N)[C@]1(Br)C=O:

conformer	shape	energy above the lowest (kJ/mol)
1	C1-N2-C4-C5 -53°; C4-C5-N6-H23 51°; C8-C11-C13-O14 7°	0.0
2	C1-N2-C4-C5 -56°; C4-C5-N6-H23 49°; C8-C11-C13-O14 129°	1.0
3	C1-N2-C4-C5 173°; C4-C5-N6-H23 179°; C8-C11-C13-O14 23°	3.0
4	C1-N2-C4-C5 175°; C4-C5-N6-H23 37°; C8-C11-C13-O14 2°	7.6
5	C1-N2-C4-C5 -161°; C4-C5-N6-H23 -2°; C8-C11-C13-O14 -13°; hydrogen bond N6-H···N2 2.21 Å	8.6